**Proton affinities of CCNC(=O)CC#N (calculated, isolated molecules, 298.15 K, machine-learned potential, ±0.5 kcal/mol)**

ion formed: atom, proton affinity (kcal/mol)
CCNC(=[OH+])CC#N: O, 201.2
CCNC(=O)CC#[NH+]: N, 189.3